# Proton affinities (computed, gas phase, 298.15 K, machine-learned potential, ±0.5 kcal/mol)

## N#CC1CCCC(Cc2ccccc2)O1

ion formed	atom	proton affinity (kcal/mol)
N#CC1CCCC(Cc2ccccc2)[OH+]1	O	195.9
[NH+]#CC1CCCC(Cc2ccccc2)O1	N	191.3

## N#CC1CCCC(Cl)O1

ion formed	atom	proton affinity (kcal/mol)
[NH+]#CC1CCCC(Cl)O1	N	187.4
N#CC1CCCC(Cl)[OH+]1	O	175.9

## N#CC1CCCC(O)O1

ion formed	atom	proton affinity (kcal/mol)
[NH+]#CC1CCCC(O)O1	N	190.9
N#CC1CCCC(O)[OH+]1	O	186.5
N#CC1CCCC([OH2+])O1	O	180.3

## N#CC1CCCC(S)O1

ion formed	atom	proton affinity (kcal/mol)
[NH+]#CC1CCCC(S)O1	N	192.6
N#CC1CCCC([SH2+])O1	S	186.4
N#CC1CCCC(S)[OH+]1	O	186.1

## N#CC1CCCCO1

ion formed	atom	proton affinity (kcal/mol)
[NH+]#CC1CCCCO1	N	189.3
N#CC1CCCC[OH+]1	O	183.0

## NC(=O)C1CCCC(C=O)O1

ion formed	atom	proton affinity (kcal/mol)
NC(=[OH+])C1CCCC(C=O)O1	O	215.5
NC(=O)C1CCCC(C=O)[OH+]1	O	199.4

## NC(=O)C1CCCC(CO)O1

ion formed	atom	proton affinity (kcal/mol)
NC(=O)C1CCCC(CO)[OH+]1	O	207.7

## NC(=O)C1CCCC(Cc2ccccc2)O1

ion formed	atom	proton affinity (kcal/mol)
NC(=[OH+])C1CCCC(Cc2ccccc2)O1	O	217.5
NC(=O)C1CCCC(Cc2ccccc2)[OH+]1	O	208.7